Calculated positions (Å) and forces (kJ/mol/Å, ±0.9), distorted molecules. Atoms in the order of the SMILES, hydrogens last

CO\C=C/C=C/C=C/[S@](C)=O:

Energy above the relaxed shape: 479.0 kJ/mol

23
positions, forces
C 4.264 -0.346 -2.470 346.8 77.2 -669.5
O 3.239 -0.382 -1.729 -630.6 -64.5 407.8
C 2.411 -1.507 -1.812 72.5 117.6 188.9
C 1.258 -1.570 -0.989 662.8 -500.6 -665.3
C 0.612 -0.612 -0.482 -446.4 716.3 685.7
C -0.508 -0.739 0.374 178.6 -248.6 -162.3
C -1.048 0.301 1.232 1005.5 14.4 -711.5
C -2.046 0.111 1.848 -1238.5 -177.0 705.9
S -2.683 1.555 2.799 -574.0 -769.9 252.7
C -4.308 1.822 1.961 558.3 -886.5 -565.7
O -1.941 2.663 2.559 525.2 716.1 -202.9
H 4.799 0.579 -2.399 40.9 43.9 67.4
H 3.978 -0.304 -3.611 38.9 -31.6 141.7
H 4.922 -1.172 -2.385 90.6 -91.2 31.1
H 2.978 -2.328 -2.296 -100.2 15.5 36.6
H 0.862 -2.490 -1.148 -152.3 -264.8 10.2
H 1.186 0.301 -0.288 -42.1 26.6 -69.6
H -0.865 -1.845 0.431 -3.0 207.2 8.4
H -0.469 1.213 1.224 -29.0 43.0 10.1
H -2.731 -0.862 1.972 173.6 216.2 -49.9
H -4.726 2.513 2.363 -493.8 781.3 496.0
H -4.874 0.884 1.875 2.7 32.8 55.9
H -4.070 2.062 0.924 13.7 26.6 -1.6

C[S@](=O)[C@@H]1C=C1CC(=O)O:

Energy above the relaxed shape: 186.5 kJ/mol

18
positions, forces
C -1.021 0.393 2.329 -205.3 157.0 48.0
S -0.110 1.534 1.269 -10.5 68.4 67.6
O -0.926 1.768 0.017 21.1 -30.5 35.1
C 1.098 0.305 0.814 -29.6 431.1 -302.4
C 2.156 0.681 -0.210 455.3 237.1 239.3
C 1.138 0.082 -0.599 -226.0 -269.7 -570.1
C 0.511 -0.575 -1.906 -292.5 470.7 374.2
C -0.691 -1.341 -1.429 -164.0 -364.6 -412.2
O -0.923 -2.527 -1.890 86.8 422.6 258.3
O -1.617 -0.570 -0.886 54.5 8.6 59.3
H -1.336 -0.376 1.673 13.1 -131.9 -42.6
H -2.030 0.914 2.511 159.2 -45.0 28.8
H -0.519 0.073 3.267 -22.9 34.6 -81.8
H 1.166 -0.404 1.462 71.4 -422.7 388.2
H 3.202 1.134 -0.230 -194.3 -77.6 -21.8
H 0.121 0.318 -2.568 72.0 -168.4 120.4
H 1.177 -1.110 -2.399 286.1 -240.7 -197.9
H -1.239 0.368 -0.703 -74.8 -79.0 9.7

COCCSSCC(F)F:

Energy above the relaxed shape: 15.4 kJ/mol

20
positions, forces
C 0.645 -1.342 -1.946 -0.1 -0.2 -1.8
O 0.932 -0.150 -1.249 -1.1 3.5 1.6
C -0.008 0.855 -1.537 -0.2 -1.1 0.8
C 0.377 2.134 -0.834 -1.0 -1.0 0.7
S 0.555 2.013 0.970 -0.2 0.6 -1.2
S -1.240 1.285 1.580 0.3 0.1 -0.2
C -0.957 -0.505 1.548 10.6 3.2 0.0
C -0.033 -0.962 2.645 204.2 106.9 10.4
F -0.628 -0.829 3.856 8.3 0.4 -9.1
F 0.227 -2.289 2.474 1.7 13.6 3.4
H -0.356 -1.712 -1.700 -0.1 -0.5 0.2
H 0.702 -1.189 -3.027 -0.6 -0.3 -0.3
H 1.383 -2.078 -1.646 0.6 -0.9 0.2
H -0.044 1.045 -2.617 -0.4 0.0 -0.4
H -1.014 0.543 -1.224 0.9 0.0 -0.2
H -0.354 2.907 -1.064 -0.5 1.1 -0.2
H 1.358 2.470 -1.170 1.9 0.2 -0.1
H -0.532 -0.792 0.590 0.3 0.0 1.4
H -1.929 -0.979 1.684 -0.7 -0.6 1.4
H 1.009 -0.374 2.666 -224.2 -125.1 -6.4

C=C[C@H](C#CC)N/C=C/c1ccc(C)cc1:

Energy above the relaxed shape: 72.8 kJ/mol

33
positions, forces
C 4.455 -1.046 2.935 87.6 -2.1 9.5
C 3.913 -0.091 2.185 -125.3 -174.7 68.3
C 2.507 -0.141 1.634 -119.8 -28.9 131.4
C 1.742 -1.415 1.981 190.7 299.4 -58.4
C 1.140 -2.411 2.203 -91.7 -136.3 36.6
C 0.406 -3.627 2.485 42.9 11.5 -105.8
N 2.560 0.084 0.231 253.8 -109.0 -68.5
C 1.481 0.339 -0.502 -373.9 92.9 -183.3
C 0.180 0.583 -0.084 378.3 -112.9 299.0
C -0.904 0.953 -0.855 -311.4 74.6 -320.6
C -2.235 0.694 -0.419 51.7 7.0 104.7
C -3.366 1.006 -1.122 72.4 117.3 -256.3
C -3.224 1.599 -2.449 -123.3 -150.2 170.9
C -4.447 1.913 -3.254 63.1 118.8 -20.6
C -1.965 1.801 -2.941 88.6 8.5 6.0
C -0.837 1.502 -2.176 98.1 -5.4 103.8
H 5.491 -0.958 3.327 -89.0 -2.2 -32.0
H 3.912 -1.957 3.138 -0.8 -2.9 10.9
H 4.425 0.779 1.978 100.0 171.9 -47.5
H 1.923 0.730 2.062 55.1 -84.1 -29.0
H 1.046 -4.467 2.244 -6.8 -31.2 17.4
H -0.470 -3.675 1.859 -30.7 -8.5 -19.6
H 0.102 -3.641 3.494 -27.3 -23.2 114.1
H 3.256 -0.513 -0.262 -71.6 76.0 69.7
H 1.620 0.379 -1.596 32.4 -9.2 62.5
H 0.012 0.438 1.017 -8.4 15.7 -111.5
H -2.376 0.280 0.573 15.1 -12.9 5.7
H -4.351 0.830 -0.741 -25.7 -13.3 21.4
H -4.727 2.953 -3.003 -18.2 -37.6 -37.4
H -4.242 1.841 -4.326 -0.4 17.6 17.7
H -5.277 1.278 -3.049 -54.0 -49.6 35.4
H -1.827 2.230 -3.930 -4.1 -5.9 8.5
H 0.162 1.760 -2.551 -47.4 -10.9 -3.2

COC(=O)CC(=O)/C=C(\O)CO:

Energy above the relaxed shape: 766.3 kJ/mol

22
positions, forces
C 0.054 -1.623 3.338 -193.0 -274.5 571.9
O 0.608 -0.531 2.818 -163.0 268.0 -328.2
C -0.351 0.066 1.978 431.9 396.7 -99.5
O -1.432 -0.223 1.635 -126.8 -156.5 60.0
C 0.359 1.431 1.318 -260.5 -205.3 321.8
C 0.903 1.070 0.058 104.2 156.3 -439.1
O 2.094 1.492 -0.178 -298.7 -183.5 -28.9
C -0.184 0.524 -1.200 -1090.3 582.8 2774.4
C 0.391 0.370 -2.118 -7.4 -567.1 -2272.4
O 1.490 0.446 -2.566 1006.1 279.6 -20.6
C -0.564 -0.088 -3.333 -10.6 -445.0 -138.4
O -1.982 -0.477 -3.007 196.2 330.5 -261.6
H -0.385 -2.381 2.700 14.9 21.8 -57.6
H -0.822 -1.303 4.130 178.6 -83.6 -180.2
H 0.846 -2.079 3.986 -75.1 7.2 -62.2
H -0.422 2.214 1.415 43.8 -51.3 -73.1
H 1.201 1.690 1.875 103.2 56.6 133.2
H -1.213 0.658 -0.693 166.4 -81.7 -191.3
H 1.901 1.047 -1.800 91.2 -130.5 -155.1
H -0.036 -1.194 -3.704 -106.6 281.5 99.7
H -0.556 0.461 -4.284 -6.8 45.8 78.6
H -1.799 -1.063 -2.345 2.3 -248.1 268.6

OB(O)/C=C/C=C/C=C/c1cccs1:

Energy above the relaxed shape: 640.3 kJ/mol

25
positions, forces
O 3.720 1.812 5.041 -117.0 -145.1 -265.2
B 2.514 1.662 4.283 -137.7 348.4 425.0
O 1.288 2.368 4.874 251.1 -198.6 -190.0
C 2.378 0.998 2.942 275.0 55.5 218.5
C 1.272 0.923 2.314 -714.8 -91.2 -338.1
C 0.935 0.229 0.998 579.7 97.1 174.8
C -0.217 0.152 0.374 4.0 -95.4 -149.3
C -0.243 -0.556 -0.958 -927.4 468.0 358.5
C -1.518 -0.541 -1.576 695.1 -316.0 -163.6
C -1.697 -1.232 -2.815 65.1 -33.9 -100.1
C -2.818 -1.364 -3.608 -581.8 1009.4 1674.7
C -2.894 -1.884 -4.648 380.8 -740.7 -1465.4
C -1.444 -2.238 -4.954 -1004.6 -284.7 -969.9
S -0.542 -1.946 -3.873 847.5 269.1 959.2
H 3.787 2.317 5.830 -52.0 47.1 57.1
H 1.525 2.764 5.704 9.6 15.4 36.2
H 3.278 0.643 2.552 115.7 -84.9 -93.0
H 0.260 1.308 2.667 160.7 -4.8 48.3
H 1.974 -0.063 0.553 -210.8 -12.1 10.8
H -1.059 0.589 0.913 -26.9 -30.6 -68.5
H 0.554 -0.986 -1.263 496.1 -275.6 -218.0
H -2.319 -0.112 -1.203 -339.3 205.3 199.6
H -3.859 -0.783 -3.154 270.6 -161.3 -90.4
H -3.619 -1.960 -5.402 -85.8 -15.1 -42.7
H -1.215 -2.656 -5.911 47.1 -25.3 -8.9

Cc1ccc([C@H](C)O[N+](=O)[O-])cc1:

Energy above the relaxed shape: 1147.7 kJ/mol

24
positions, forces
C 2.329 2.274 -1.776 644.5 372.8 -1009.0
C 1.728 1.337 -1.151 -1024.4 -849.8 659.2
C 0.919 1.834 0.199 187.8 -226.7 -356.9
C 0.065 1.052 0.914 247.5 -457.8 -554.2
C -0.315 -0.358 0.631 1048.3 902.3 -1041.0
C -1.164 -0.976 1.331 -309.8 -1192.7 -101.7
C -0.565 -2.306 1.817 -260.3 741.8 260.6
O -2.277 -1.678 0.547 -123.7 -195.4 -148.3
N -3.208 -0.794 -0.016 -340.0 -1513.8 -628.8
O -3.014 0.220 0.175 286.1 1831.2 434.9
O -4.050 -1.195 -0.885 131.7 -129.7 204.2
C 0.341 -0.806 -0.664 22.5 60.6 -142.8
C 1.279 -0.031 -1.773 -500.3 642.8 1431.9
H 2.878 3.026 -1.331 64.3 148.6 138.0
H 1.881 2.730 -2.802 45.2 -94.0 232.8
H 3.175 1.549 -2.275 -85.2 211.5 35.5
H 1.046 2.871 0.456 26.7 11.7 8.2
H -0.354 1.429 1.664 -336.6 313.9 597.6
H -1.788 -0.647 1.939 -369.2 402.9 617.4
H 0.013 -2.893 1.404 512.8 -472.8 -617.5
H -1.158 -2.905 2.292 -398.8 -273.7 295.6
H 0.108 -1.906 2.468 180.0 82.6 276.7
H 0.024 -1.773 -1.102 12.2 43.8 67.0
H 1.704 -0.395 -2.513 338.6 -360.1 -659.4

COc1cccc(OC(C)=O)c1:

Energy above the relaxed shape: 143.9 kJ/mol

22
positions, forces
C 1.006 -0.790 -3.103 -18.2 -91.2 408.2
O 0.015 0.219 -2.935 20.2 19.8 -193.8
C -0.340 0.645 -1.724 -90.2 -100.6 38.8
C -1.463 1.529 -1.626 129.5 43.7 -135.9
C -1.851 2.061 -0.423 52.1 -130.1 -46.8
C -1.299 1.588 0.727 188.3 -144.2 125.1
C -0.286 0.616 0.615 22.3 -112.0 -138.8
O 0.331 0.182 1.734 65.5 34.3 335.6
C 0.362 -1.163 2.186 148.4 423.8 -55.4
C 1.013 -1.334 3.498 333.5 222.6 -215.3
O 0.043 -1.949 1.414 -162.0 -439.0 -218.3
C 0.214 0.041 -0.613 -165.9 248.4 194.9
H 0.671 -1.750 -2.498 53.6 157.4 -126.3
H 1.039 -1.011 -4.126 32.8 -9.5 -120.4
H 1.996 -0.493 -2.603 -118.3 -22.1 -111.4
H -1.858 1.947 -2.552 4.6 -35.9 18.5
H -2.641 2.715 -0.331 -146.3 143.5 -23.0
H -1.561 1.921 1.727 -3.1 0.4 -24.6
H 2.089 -0.820 3.479 -238.1 -82.4 -0.2
H 1.175 -2.336 3.638 6.2 -225.2 64.1
H 0.419 -0.866 4.177 -130.0 106.8 230.8
H 0.976 -0.707 -0.593 14.9 -8.3 -5.5